One bond to hydrogen stretched or pressed: computed positions (Å) and forces (eV/Å, ±0.009); atoms in the order of the SMILES, hydrogens last

molecule,bond,relaxed length (Å),length (Å),"force on H, away from its neighbour (eV/Å)",energy above the relaxed shape (eV)
CC(=O)C[C@@H](O)/C=C\C(=O)[C@H]1CO1,C12–H25,1.09,0.95,6.59,0.38
O=[N+]([O-])c1ccc([SiH2]OCOC(F)(F)F)cc1,C6–H19,1.07,0.99,3.87,0.15
CC(=O)/C(=C\C#N)C1CC1,C1–H13,1.08,1.31,-4.10,0.55
FC/C=C/C=N\c1ccc(F)cc1,C9–H20,1.08,1.30,-4.24,0.56

CC(=O)C[C@@H](O)/C=C\C(=O)[C@H]1CO1

atom,x (Å),y (Å),z (Å),Fx (eV/Å),Fy (eV/Å),Fz (eV/Å)
C1,1.77,-2.61,2.41,0.02,-0.02,-0.04
C2,0.88,-2.55,1.20,-0.01,-0.01,-0.01
O3,0.91,-3.40,0.34,0.00,0.01,0.01
C4,-0.06,-1.36,1.12,0.01,0.00,0.00
C5,-0.67,-1.20,-0.27,0.02,-0.02,0.00
O6,-1.49,-2.31,-0.59,-0.02,0.00,0.00
C7,-1.56,0.00,-0.33,-0.01,0.05,-0.01
C8,-1.20,1.28,-0.49,0.03,-0.05,0.00
C9,0.19,1.73,-0.67,0.01,-0.01,0.01
O10,1.16,1.03,-0.45,-0.01,0.01,0.00
C11,0.41,3.12,-1.18,-0.07,0.00,0.01
C12,-0.36,3.60,-2.34,-2.70,-4.45,3.73
O13,-0.66,4.05,-1.02,0.01,0.00,0.11
H14,2.53,-1.84,2.33,0.00,0.01,0.01
H15,1.20,-2.41,3.32,-0.02,0.01,0.02
H16,2.25,-3.59,2.47,-0.01,0.02,0.00
H17,-0.85,-1.50,1.86,-0.01,0.00,0.01
H18,0.50,-0.46,1.39,-0.01,0.00,0.00
H19,0.14,-1.10,-0.99,0.00,0.00,0.00
H20,-0.90,-3.07,-0.59,0.01,0.00,0.00
H21,-2.61,-0.24,-0.23,-0.01,0.00,0.00
H22,-1.96,2.05,-0.53,-0.02,0.02,0.00
H23,1.40,3.51,-1.00,0.00,0.00,-0.01
H24,-1.10,2.95,-2.78,-0.02,-0.06,0.07
H25,0.04,4.25,-2.91,2.77,4.51,-3.92

O=[N+]([O-])c1ccc([SiH2]OCOC(F)(F)F)cc1

atom,x (Å),y (Å),z (Å),Fx (eV/Å),Fy (eV/Å),Fz (eV/Å)
O1,3.99,-2.73,0.72,0.06,0.01,0.01
N2,2.82,-2.96,0.48,-0.07,-0.02,-0.03
O3,2.39,-4.03,0.08,0.01,0.01,0.01
C4,1.85,-1.88,0.70,-0.02,-0.01,-0.02
C5,2.32,-0.65,1.15,-0.04,-0.08,-0.02
C6,1.40,0.37,1.36,-1.19,-3.29,-1.24
C7,0.03,0.17,1.11,-0.01,-0.06,-0.01
Si8,-1.18,1.56,1.37,-0.01,-0.03,0.01
O9,-1.35,2.51,0.03,-0.01,0.01,-0.03
C10,-2.22,2.21,-1.00,0.01,-0.01,0.00
O11,-2.04,0.88,-1.48,-0.01,0.02,0.01
C12,-1.13,0.72,-2.46,0.01,-0.02,-0.01
F13,-1.48,1.35,-3.58,0.01,0.01,0.01
F14,-1.03,-0.57,-2.72,0.00,0.00,0.00
F15,0.08,1.18,-2.12,-0.01,0.01,0.00
C16,-0.39,-1.08,0.65,-0.03,-0.01,0.00
C17,0.51,-2.11,0.44,0.04,0.03,0.02
H18,3.37,-0.52,1.34,-0.01,0.01,0.00
H19,1.72,1.25,1.69,1.26,3.42,1.29
H20,-2.50,0.99,1.71,0.01,0.01,0.00
H21,-0.66,2.46,2.41,0.01,0.00,0.00
H22,-2.06,2.92,-1.81,0.00,0.01,0.00
H23,-3.25,2.23,-0.66,-0.01,0.00,0.00
H24,-1.44,-1.25,0.45,0.00,-0.01,0.00
H25,0.20,-3.08,0.08,-0.01,-0.02,-0.01

CC(=O)/C(=C\C#N)C1CC1

atom,x (Å),y (Å),z (Å),Fx (eV/Å),Fy (eV/Å),Fz (eV/Å)
C1,0.28,0.64,2.58,-1.68,-0.82,3.01
C2,-0.18,-0.32,1.52,-0.13,-0.06,0.24
O3,-0.92,-1.24,1.79,-0.01,-0.05,-0.07
C4,0.25,-0.16,0.08,0.01,0.03,0.02
C5,1.21,0.69,-0.35,0.02,0.00,-0.04
C6,1.95,1.63,0.42,-0.03,-0.03,-0.01
N7,2.58,2.41,0.99,0.02,0.03,0.02
C8,-0.47,-1.05,-0.86,-0.01,-0.02,0.02
C9,-1.67,-0.51,-1.59,0.02,-0.01,-0.01
C10,-0.43,-0.87,-2.35,0.00,0.00,-0.03
H11,0.08,1.67,2.30,-0.09,0.00,0.13
H12,1.36,0.56,2.73,-0.05,-0.05,0.16
H13,-0.34,0.34,3.69,1.95,0.95,-3.48
H14,1.48,0.68,-1.40,-0.01,0.00,0.02
H15,-0.58,-2.06,-0.49,0.00,0.01,0.00
H16,-2.54,-1.15,-1.67,-0.01,-0.01,0.00
H17,-1.88,0.54,-1.47,0.00,0.02,0.00
H18,-0.44,-1.77,-2.95,0.00,0.02,0.01
H19,0.15,-0.06,-2.77,0.00,0.00,0.00

FC/C=C/C=N\c1ccc(F)cc1

atom,x (Å),y (Å),z (Å),Fx (eV/Å),Fy (eV/Å),Fz (eV/Å)
F1,-1.02,-0.60,3.25,0.01,-0.02,-0.01
C2,-0.50,-1.88,3.24,-0.03,0.01,0.02
C3,0.12,-2.19,1.92,0.00,-0.04,0.01
C4,0.19,-1.34,0.89,0.01,0.03,-0.03
C5,0.83,-1.76,-0.36,-0.01,0.01,0.01
N6,0.97,-1.07,-1.43,0.01,0.00,0.00
C7,0.46,0.25,-1.46,-0.05,0.02,-0.01
C8,1.28,1.32,-1.12,0.17,0.13,0.07
C9,0.81,2.63,-1.21,2.22,2.94,0.93
C10,-0.48,2.84,-1.66,0.10,0.30,0.06
F11,-0.94,4.10,-1.75,-0.02,-0.04,-0.01
C12,-1.31,1.79,-2.01,0.06,-0.04,0.02
C13,-0.83,0.49,-1.91,-0.02,-0.03,-0.01
H14,0.23,-1.95,4.04,0.00,0.00,-0.01
H15,-1.32,-2.57,3.45,0.01,0.01,0.00
H16,0.54,-3.19,1.84,0.00,0.01,0.00
H17,-0.23,-0.35,0.96,0.00,-0.02,0.00
H18,1.23,-2.77,-0.37,0.00,0.00,-0.01
H19,2.29,1.13,-0.79,0.00,-0.01,0.00
H20,1.56,3.64,-0.90,-2.46,-3.29,-1.04
H21,-2.32,2.00,-2.36,0.00,0.01,0.00
H22,-1.46,-0.34,-2.20,0.00,0.00,0.01